# Geometry and vibrations (calculated, gas phase, Å, at the energy minimum)

## CP(C)[C@@]12CCCN[C@@]1(S(=O)(=O)c1ncsn1)C[C@@H](NN)CC2, C13H24N5O2PS2

Frequencies (harmonic, cm-1): 31, 52, 59, 65, 90, 108, 119, 126, 160, 169, 180, 193, 198, 205, 228, 232, 239, 254, 266, 270, 278, 295, 303, 314, 333, 343, 359, 384, 394, 402, 456, 462, 491, 503, 519, 541, 552, 569, 590, 620, 647, 668, 692, 722, 733, 746, 772, 815, 829, 836, 843, 850, 853, 875, 876, 886, 908, 914, 924, 933, 949, 966, 982, 992, 1022, 1062, 1073, 1101, 1121, 1139, 1149, 1152, 1166, 1176, 1183, 1200, 1224, 1226, 1234, 1263, 1274, 1304, 1306, 1311, 1316, 1327, 1332, 1336, 1350, 1357, 1358, 1370, 1379, 1391, 1404, 1415, 1437, 1457, 1466, 1467, 1475, 1477, 1488, 1499, 1503, 1504, 1505, 1516, 1524, 1532, 1664, 3029, 3032, 3035, 3035, 3038, 3042, 3043, 3053, 3065, 3084, 3087, 3092, 3100, 3110, 3113, 3116, 3124, 3125, 3156, 3233, 3436, 3457, 3535, 3577
Zero-point energy: 1019 kJ/mol
Entropy at 298.15 K (vibrations below 60 cm^-1 counted as 60): 659.4 J/(mol K)
Rotational constants (GHz): 0.348, 0.184, 0.157

47
C13H24N5O2PS2
H -1.4963 -0.2267 -3.8130
O 0.5709 -2.4069 -1.9753
N 2.7497 -2.6934 1.0331
S 0.6090 -2.0579 -0.5821
H 0.3101 -0.1403 4.1342
H -1.5611 1.3034 -2.9755
H 0.7363 1.3429 1.0337
H 1.8826 0.3684 -1.4908
C 2.3576 -2.0964 -0.1244
C 0.2634 -0.1506 -0.3955
N 0.8787 0.4943 -1.5011
C -1.2521 0.1184 -0.3757
H -1.9348 -1.6508 0.6605
H -1.7184 -1.4684 -1.7474
H 0.7214 -0.6271 -3.2901
H -0.6517 2.8574 -2.1572
S 4.7100 -1.7026 -0.1936
C 0.9068 0.2700 0.9222
H -3.5720 3.1963 -0.5956
H 2.2927 -1.1378 3.9199
H -1.6196 -0.9453 2.9374
H -1.0071 4.0757 -0.9212
C -1.8453 -0.3844 -1.6933
N 0.8597 0.1819 3.3436
C -1.2107 -0.2799 2.1731
P -1.6020 1.9736 -0.0057
H 2.6609 0.4467 4.1324
H -2.9207 -0.2045 -1.7112
H 4.6358 -2.9404 1.9424
H -3.2427 2.0289 -1.8841
H 0.4320 3.0618 -0.7776
C -0.6074 3.0738 -1.0933
C -1.1899 0.2835 -2.8996
H -3.9730 1.5025 -0.3536
H -1.4284 0.7448 2.4763
H 0.7061 1.1274 -3.4589
C -3.2462 2.1771 -0.8046
C -1.9057 -0.5771 0.8384
H 0.5624 -1.4956 2.1061
O -0.0672 -2.9035 0.3603
N 2.2281 -0.2137 3.5027
C 0.3403 0.2948 -2.8556
H 1.9876 0.1286 0.9031
N 3.2400 -1.5183 -0.9093
C 0.3071 -0.4327 2.1360
C 4.0479 -2.5554 1.1239
H -2.9447 -0.2425 0.9060

## CP(C)[C@@]12CCCN[C@]1(S(=O)(=O)c1ncsn1)C[C@@H](NN)CC2, C13H24N5O2PS2

Frequencies (harmonic, cm-1): 33, 51, 68, 80, 91, 111, 119, 139, 158, 173, 182, 194, 198, 220, 234, 243, 253, 261, 261, 274, 278, 294, 306, 316, 331, 357, 368, 378, 390, 406, 442, 463, 495, 504, 505, 534, 557, 586, 620, 657, 670, 691, 706, 720, 727, 757, 798, 821, 822, 836, 845, 854, 865, 873, 883, 887, 913, 921, 935, 940, 962, 976, 977, 997, 1011, 1054, 1067, 1076, 1110, 1135, 1146, 1152, 1165, 1169, 1188, 1199, 1215, 1223, 1240, 1249, 1290, 1295, 1301, 1316, 1327, 1331, 1334, 1338, 1351, 1356, 1372, 1374, 1378, 1393, 1396, 1410, 1423, 1466, 1469, 1473, 1480, 1480, 1485, 1495, 1500, 1502, 1503, 1510, 1520, 1526, 1670, 2979, 3022, 3028, 3032, 3034, 3038, 3042, 3050, 3064, 3086, 3095, 3102, 3107, 3109, 3110, 3119, 3128, 3140, 3161, 3233, 3450, 3467, 3527, 3581
Zero-point energy: 1021 kJ/mol
Entropy at 298.15 K (vibrations below 60 cm^-1 counted as 60): 652.6 J/(mol K)
Rotational constants (GHz): 0.273, 0.196, 0.177

47
C13H24N5O2PS2
H 2.5385 -1.1567 1.4204
C 0.1968 -0.4487 3.2613
C 2.1260 -2.4422 -0.2662
C -0.2894 -0.7615 -0.5788
C 0.0296 1.2732 -2.0573
H 0.0569 2.6437 -4.5088
H -0.4701 -1.2942 3.1185
C 0.8532 -0.3214 0.3835
H -1.7346 0.0181 -1.9553
H 0.5147 0.6661 -2.8330
H -0.1593 0.1212 4.1208
S -4.0313 0.3528 2.9423
H 2.2282 -0.0109 -1.2423
C 1.7858 0.5927 -0.4497
C -2.8028 -0.6014 1.1432
H 0.6056 2.4224 -0.3651
H -0.5339 -1.9307 -2.2017
O -1.1857 -2.6268 1.2252
N 0.1169 3.0718 -3.5909
N -2.9337 -0.7574 2.4380
C -4.2651 0.9603 1.3651
H 1.2674 -3.3972 -1.9973
H -1.4615 1.0521 -0.5613
H 2.4895 1.1497 2.4502
H -1.5368 2.0178 -3.1051
H 2.6090 -3.3263 0.1516
S -1.7042 -1.7111 0.2491
H -4.9442 1.7632 1.1238
H 1.7549 2.5399 1.6169
C 1.6701 -1.5304 0.8714
C 1.5755 1.7314 2.3213
N -3.5344 0.3374 0.4787
H -0.2233 4.0195 -3.6655
N -0.7095 2.3857 -2.6466
H 2.6067 0.9204 0.1870
H 1.2055 -0.8034 3.4718
C 0.9359 -2.8678 -1.1048
P 0.1382 0.6958 1.8238
H 2.8588 -1.9440 -0.9009
H 0.2999 -3.5464 -0.5290
C -0.9630 0.4146 -1.2899
H 1.3140 2.1738 3.2830
O -2.4904 -2.2101 -0.8471
H 1.0780 -2.1248 1.5631
C 1.0927 1.7793 -1.1029
H 1.8137 2.3889 -1.6462
N 0.2114 -1.6787 -1.5642

## CP(C)[C@@]12CCCNCC[C@H]1[C@@H](C(=O)O)CC2, C13H24NO2P

Frequencies (harmonic, cm-1): 38, 72, 91, 107, 123, 154, 168, 191, 201, 204, 215, 244, 252, 274, 280, 292, 315, 334, 345, 396, 404, 410, 463, 487, 506, 569, 587, 653, 658, 699, 709, 729, 748, 783, 801, 805, 830, 842, 849, 866, 880, 890, 916, 918, 967, 971, 978, 1007, 1021, 1030, 1057, 1066, 1083, 1113, 1127, 1158, 1178, 1187, 1206, 1215, 1224, 1240, 1275, 1279, 1301, 1314, 1322, 1324, 1329, 1333, 1340, 1348, 1365, 1374, 1384, 1385, 1388, 1402, 1406, 1423, 1468, 1469, 1479, 1481, 1485, 1488, 1495, 1497, 1503, 1505, 1514, 1516, 1807, 2931, 3014, 3028, 3029, 3032, 3036, 3037, 3040, 3060, 3062, 3068, 3072, 3076, 3078, 3082, 3094, 3097, 3115, 3116, 3119, 3139, 3149, 3453, 3573
Zero-point energy: 955 kJ/mol
Entropy at 298.15 K (vibrations below 60 cm^-1 counted as 60): 547.0 J/(mol K)
Rotational constants (GHz): 0.516, 0.403, 0.316

41
C13H24NO2P
O 2.4481 2.5211 0.5739
P 1.1703 0.5198 -1.5611
H -2.5405 -2.8556 1.7386
H 2.8268 -1.0367 -2.2840
H -0.9808 0.3154 1.5035
H -2.2106 1.4198 -0.3157
C -0.0543 0.5628 0.9832
H -3.0069 -1.9112 -0.3490
H -0.4921 -1.7820 -1.0461
H -0.1352 -0.3474 -3.4649
H 1.3594 -1.9309 -1.8737
C 0.1000 2.1036 1.1791
C -0.5129 2.7376 -0.0893
H 1.1082 0.0805 2.6892
H 0.7577 -2.2253 0.7313
N -0.7388 -1.9664 2.1906
H -0.7352 -2.6006 2.9739
H -0.0066 1.4252 -3.5039
C -1.2366 1.5849 -0.7852
H -1.4197 1.7663 -1.8439
H -2.6416 -0.5890 0.7310
C 1.0074 -0.2831 1.6638
C -0.3735 0.3333 -0.5175
O 1.7752 3.0137 2.6157
C 2.0084 -1.1108 -1.5674
C -1.1657 -0.9476 -0.8435
C 0.6319 -1.7635 1.7157
H -0.4806 2.3857 2.0542
H -1.6902 -0.7599 -1.7832
C 0.5215 0.5021 -3.2768
H -1.2538 -3.3001 0.6189
H 1.3271 -2.2729 2.3848
C 1.5015 2.5844 1.5248
H 2.1144 2.0740 -0.2298
H -1.1803 3.5610 0.1571
H 1.3761 0.4355 -3.9496
C -1.6805 -2.4633 1.1944
C -2.1926 -1.4270 0.1947
H 0.2654 3.1408 -0.7373
H 2.4403 -1.3344 -0.5953
H 1.9893 -0.1597 1.1990

## CP(C)[C@@]12CCCNCC[C@H]1[C@H](C(=O)O)CC2, C13H24NO2P

Frequencies (harmonic, cm-1): 20, 38, 53, 85, 110, 149, 162, 183, 205, 209, 219, 227, 248, 261, 275, 276, 304, 323, 342, 358, 397, 434, 467, 479, 507, 570, 594, 628, 640, 653, 694, 698, 719, 767, 777, 790, 827, 837, 859, 870, 880, 890, 915, 932, 964, 972, 990, 1008, 1030, 1050, 1065, 1074, 1084, 1115, 1133, 1155, 1168, 1176, 1195, 1202, 1218, 1243, 1252, 1275, 1287, 1299, 1302, 1319, 1326, 1330, 1337, 1339, 1352, 1374, 1379, 1385, 1394, 1405, 1422, 1432, 1468, 1470, 1478, 1482, 1485, 1488, 1492, 1494, 1497, 1505, 1511, 1516, 1810, 2925, 3014, 3020, 3027, 3032, 3033, 3035, 3040, 3054, 3063, 3066, 3069, 3070, 3076, 3081, 3085, 3094, 3109, 3114, 3118, 3134, 3144, 3576, 3765
Zero-point energy: 953 kJ/mol
Entropy at 298.15 K (vibrations below 60 cm^-1 counted as 60): 559.2 J/(mol K)
Rotational constants (GHz): 0.497, 0.392, 0.290

41
C13H24NO2P
H 0.1234 -1.2966 1.0029
C 0.4066 1.6546 -2.4522
C -0.5097 1.1111 1.6980
H -3.3422 -1.0146 0.0600
H -1.6368 0.2866 -1.4635
C 1.6823 0.0530 1.4888
C -2.2545 -1.1120 0.0321
H -2.5760 -3.1107 -0.6367
H -0.9160 3.7557 0.3642
H -1.7328 3.0035 -1.0229
C 0.6790 -0.5141 0.4807
H 2.0220 -1.9518 -0.3041
H -1.9461 -1.3947 1.0403
H -0.9874 2.0868 1.7800
N -0.5775 -2.7247 -0.9378
H 0.8246 0.7705 3.3910
O 1.8133 -2.0770 2.6304
H -1.1678 0.3898 2.1891
H -0.6119 1.4490 -2.7826
C 2.2924 -1.0055 2.3616
H -2.2884 -1.9520 -1.9346
H 1.3642 2.0448 2.3086
C 1.3508 -1.1862 -0.7028
H 1.9745 -0.4753 -1.2531
O 3.4741 -0.5991 2.8801
H -0.4346 4.1792 -1.2704
H 1.0451 0.8143 -2.7129
H 0.7704 2.5263 -2.9973
H 0.9422 -2.4776 -2.3595
H 3.7682 -1.3103 3.4636
C -0.7761 3.3590 -0.6390
H -0.1652 -1.1280 -2.2491
H 2.4920 0.5737 0.9782
C 0.3719 -1.8720 -1.6527
P 0.5332 2.0647 -0.6616
C -1.6740 0.2526 -0.3733
C -0.3183 0.6460 0.2384
C -1.9580 -2.2608 -0.9295
H -2.3854 1.0280 -0.0809
C 0.8795 1.0715 2.3455
H -0.5508 -3.6578 -1.3169